# Conformers, calculated (gas phase, atoms numbered as in the SMILES, hydrogens last, ±0.004 eV)

## COc1nn([C@@H](CSC)[C@H](C(C)C)N(C)c2ccoc2)cc1Cl

conformer: shape, relative energy (eV)
- 1: C1-O2-C3-N4 -1°; N4-N5-C6-C7 76°; N5-C6-C7-S8 63°; C6-C7-S8-C9 -94°; N5-C6-C10-C11 176°, 0.000
- 2: C1-O2-C3-N4 2°; N4-N5-C6-C7 -42°; N5-C6-C7-S8 -60°; C6-C7-S8-C9 -75°; N5-C6-C10-C11 61°, 0.036
- 3: C1-O2-C3-N4 102°; N4-N5-C6-C7 -33°; N5-C6-C7-S8 -160°; C6-C7-S8-C9 -165°; N5-C6-C10-C11 71°, 0.064
- 4: C1-O2-C3-N4 0°; N4-N5-C6-C7 168°; N5-C6-C7-S8 -92°; C6-C7-S8-C9 56°; N5-C6-C10-C11 -84°, 0.106
- 5: C1-O2-C3-N4 0°; N4-N5-C6-C7 125°; N5-C6-C7-S8 -163°; C6-C7-S8-C9 -166°; N5-C6-C10-C11 85°, 0.119

## COc1ccc(CC(=O)/C=C\C=O)cc1

- 1: C1-O2-C3-C4 179°; C5-C6-C7-C8 117°; C6-C7-C8-O9 109°; C7-C8-C10-C11 -160°; C10-C11-C12-O13 -176°, 0.000
- 2: C1-O2-C3-C4 1°; C5-C6-C7-C8 -63°; C6-C7-C8-O9 108°; C7-C8-C10-C11 -164°; C10-C11-C12-O13 -175°, 0.001
- 3: C1-O2-C3-C4 0°; C5-C6-C7-C8 -59°; C6-C7-C8-O9 120°; C7-C8-C10-C11 169°; C10-C11-C12-O13 179°, 0.008
- 4: C1-O2-C3-C4 179°; C5-C6-C7-C8 58°; C6-C7-C8-O9 -120°; C7-C8-C10-C11 -169°; C10-C11-C12-O13 -179°, 0.010